Enthalpies of isomers, calculated (isolated molecules, 298.15 K, machine-learned potential, ±1.5 kJ/mol)

C3H9O3P

isomer: relative enthalpy (kJ/mol)
COP(OC)OC: 253.9
CCCP(=O)(O)O: 2.0
CC(C)P(=O)(O)O: 0.0

C5H8O4

CO[C@@H](O)C(=O)CC=O: 135.6
CCC(=O)[C@@H](O)C(=O)O: 0.0